Conformers, calculated (isolated molecules, atoms numbered as in the SMILES, hydrogens last, from a machine-learned potential, ±0.004 eV):

C=CC(=O)/C=C\C(O)O

conformer	shape	relative energy (eV)
1	C1-C2-C3-O4 -172°; C2-C3-C5-C6 -158°; C5-C6-C7-O8 -77°; C6-C7-O8-H16 74°; C6-C7-O9-H17 171°; hydrogen bond O8-H···O4 2.02 Å	0.000
2	C1-C2-C3-O4 171°; C2-C3-C5-C6 144°; C5-C6-C7-O8 -57°; C6-C7-O8-H16 173°; C6-C7-O9-H17 -55°; hydrogen bond O9-H···O4 1.84 Å	0.015
3	C1-C2-C3-O4 4°; C2-C3-C5-C6 155°; C5-C6-C7-O8 59°; C6-C7-O8-H16 -56°; C6-C7-O9-H17 176°; hydrogen bond O8-H···O4 1.79 Å	0.026
4	C1-C2-C3-O4 169°; C2-C3-C5-C6 161°; C5-C6-C7-O8 110°; C6-C7-O8-H16 179°; C6-C7-O9-H17 47°; hydrogen bond O9-H···O4 1.76 Å	0.062

C=CC(=O)/C=C/[C@H](O)P(C)C

conformer	shape	relative energy (eV)
1	C1-C2-C3-O4 177°; C2-C3-C5-C6 176°; C5-C6-C7-O8 10°; C6-C7-O8-H18 -171°; C6-C7-P9-C10 44°	0.000
2	C1-C2-C3-O4 0°; C2-C3-C5-C6 177°; C5-C6-C7-O8 10°; C6-C7-O8-H18 -170°; C6-C7-P9-C10 43°	0.001
3	C1-C2-C3-O4 -179°; C2-C3-C5-C6 179°; C5-C6-C7-O8 7°; C6-C7-O8-H18 176°; C6-C7-P9-C10 172°	0.018
4	C1-C2-C3-O4 -5°; C2-C3-C5-C6 -6°; C5-C6-C7-O8 -144°; C6-C7-O8-H18 -167°; C6-C7-P9-C10 38°	0.035
5	C1-C2-C3-O4 -2°; C2-C3-C5-C6 176°; C5-C6-C7-O8 3°; C6-C7-O8-H18 -62°; C6-C7-P9-C10 176°	0.036